**Bond strengths, calculated (isolated molecules, 298.15 K, some bonds left out, ±2 kJ/mol)**

COCC(=O)C(=O)NC(C)=O:

{"bond": "N-H", "radicals_formed": "COCC(=O)C(=O)[N]C(C)=O + hydrogen atom, [H]", "bond_dissociation_enthalpy_kj_per_mol": 459}
{"bond": "C-N", "radicals_formed": "COCC(=O)C([NH])=O + acetyl radical, C[C]=O", "bond_dissociation_enthalpy_kj_per_mol": 435}
{"bond": "C-N", "radicals_formed": "COCC(=O)[C]=O + CC([NH])=O", "bond_dissociation_enthalpy_kj_per_mol": 419}
{"bond": "C-H", "radicals_formed": "[CH2]C(=O)NC(=O)C(=O)COC + hydrogen atom, [H]", "bond_dissociation_enthalpy_kj_per_mol": 409}
{"bond": "C-H", "radicals_formed": "[CH2]OCC(=O)C(=O)NC(C)=O + hydrogen atom, [H]", "bond_dissociation_enthalpy_kj_per_mol": 407}
{"bond": "C-C", "radicals_formed": "COCC(=O)C(=O)N[C]=O + methyl radical, [CH3]", "bond_dissociation_enthalpy_kj_per_mol": 383}
{"bond": "C-O", "radicals_formed": "methyl radical, [CH3] + CC(=O)NC(=O)C(=O)C[O]", "bond_dissociation_enthalpy_kj_per_mol": 358}
{"bond": "C-H", "radicals_formed": "CO[CH]C(=O)C(=O)NC(C)=O + hydrogen atom, [H]", "bond_dissociation_enthalpy_kj_per_mol": 336}
{"bond": "C-C", "radicals_formed": "COC[C]=O + CC(=O)N[C]=O", "bond_dissociation_enthalpy_kj_per_mol": 323}
{"bond": "C-O", "radicals_formed": "methoxy radical, C[O] + [CH2]C(=O)C(=O)NC(C)=O", "bond_dissociation_enthalpy_kj_per_mol": 315}

COCC(=O)C=O:

{"bond": "C-H", "radicals_formed": "[CH2]OCC(=O)C=O + hydrogen atom, [H]", "bond_dissociation_enthalpy_kj_per_mol": 408}
{"bond": "C-H", "radicals_formed": "COCC(=O)[C]=O + hydrogen atom, [H]", "bond_dissociation_enthalpy_kj_per_mol": 362}
{"bond": "C-O", "radicals_formed": "methyl radical, [CH3] + [O]CC(=O)C=O", "bond_dissociation_enthalpy_kj_per_mol": 357}
{"bond": "C-H", "radicals_formed": "CO[CH]C(=O)C=O + hydrogen atom, [H]", "bond_dissociation_enthalpy_kj_per_mol": 339}
{"bond": "C-C", "radicals_formed": "[CH2]OC + O=[C]C=O", "bond_dissociation_enthalpy_kj_per_mol": 322}
{"bond": "C-O", "radicals_formed": "methoxy radical, C[O] + [CH2]C(=O)C=O", "bond_dissociation_enthalpy_kj_per_mol": 314}
{"bond": "C-C", "radicals_formed": "COC[C]=O + formyl radical, [CH]=O", "bond_dissociation_enthalpy_kj_per_mol": 296}

COc1ccc(C(=O)C(=O)CC(=O)O)cc1:

{"bond": "C-H", "radicals_formed": "COc1[c]cc(C(=O)C(=O)CC(=O)O)cc1 + hydrogen atom, [H]", "bond_dissociation_enthalpy_kj_per_mol": 472}
{"bond": "C-H", "radicals_formed": "COc1c[c]c(C(=O)C(=O)CC(=O)O)cc1 + hydrogen atom, [H]", "bond_dissociation_enthalpy_kj_per_mol": 471}
{"bond": "O-H", "radicals_formed": "COc1ccc(C(=O)C(=O)CC([O])=O)cc1 + hydrogen atom, [H]", "bond_dissociation_enthalpy_kj_per_mol": 465}
{"bond": "C-O", "radicals_formed": "COc1ccc(C(=O)C(=O)C[C]=O)cc1 + hydroxyl radical, [OH]", "bond_dissociation_enthalpy_kj_per_mol": 459}
{"bond": "C-O", "radicals_formed": "methoxy radical, C[O] + O=C(O)CC(=O)C(=O)c1cc[c]cc1", "bond_dissociation_enthalpy_kj_per_mol": 433}
{"bond": "C-C", "radicals_formed": "COc1cc[c]cc1 + O=[C]C(=O)CC(=O)O", "bond_dissociation_enthalpy_kj_per_mol": 415}
{"bond": "C-H", "radicals_formed": "[CH2]Oc1ccc(C(=O)C(=O)CC(=O)O)cc1 + hydrogen atom, [H]", "bond_dissociation_enthalpy_kj_per_mol": 411}
{"bond": "C-H", "radicals_formed": "COc1ccc(C(=O)C(=O)[CH]C(=O)O)cc1 + hydrogen atom, [H]", "bond_dissociation_enthalpy_kj_per_mol": 397}
{"bond": "C-C", "radicals_formed": "[CH2]C(=O)C(=O)c1ccc(OC)cc1 + O=[C]O", "bond_dissociation_enthalpy_kj_per_mol": 355}
{"bond": "C-C", "radicals_formed": "COc1ccc(C(=O)[C]=O)cc1 + [CH2]C(=O)O", "bond_dissociation_enthalpy_kj_per_mol": 322}
{"bond": "C-C", "radicals_formed": "COc1ccc([C]=O)cc1 + O=[C]CC(=O)O", "bond_dissociation_enthalpy_kj_per_mol": 313}
{"bond": "C-O", "radicals_formed": "methyl radical, [CH3] + [O]c1ccc(C(=O)C(=O)CC(=O)O)cc1", "bond_dissociation_enthalpy_kj_per_mol": 280}

COc1ccc(C(=O)C=O)cc1:

{"bond": "C-H", "radicals_formed": "COc1[c]cc(C(=O)C=O)cc1 + hydrogen atom, [H]", "bond_dissociation_enthalpy_kj_per_mol": 472}
{"bond": "C-H", "radicals_formed": "COc1c[c]c(C(=O)C=O)cc1 + hydrogen atom, [H]", "bond_dissociation_enthalpy_kj_per_mol": 469}
{"bond": "C-O", "radicals_formed": "methoxy radical, C[O] + O=CC(=O)c1cc[c]cc1", "bond_dissociation_enthalpy_kj_per_mol": 433}
{"bond": "C-C", "radicals_formed": "COc1cc[c]cc1 + O=[C]C=O", "bond_dissociation_enthalpy_kj_per_mol": 414}
{"bond": "C-H", "radicals_formed": "[CH2]Oc1ccc(C(=O)C=O)cc1 + hydrogen atom, [H]", "bond_dissociation_enthalpy_kj_per_mol": 412}
{"bond": "C-H", "radicals_formed": "COc1ccc(C(=O)[C]=O)cc1 + hydrogen atom, [H]", "bond_dissociation_enthalpy_kj_per_mol": 362}
{"bond": "C-C", "radicals_formed": "COc1ccc([C]=O)cc1 + formyl radical, [CH]=O", "bond_dissociation_enthalpy_kj_per_mol": 300}
{"bond": "C-O", "radicals_formed": "methyl radical, [CH3] + [O]c1ccc(C(=O)C=O)cc1", "bond_dissociation_enthalpy_kj_per_mol": 282}

CP(C)C(=O)C(=O)C1CCC1:

{"bond": "C-H", "radicals_formed": "CP(C)C(=O)C(=O)C1[CH]CC1 + hydrogen atom, [H]", "bond_dissociation_enthalpy_kj_per_mol": 423}
{"bond": "C-H", "radicals_formed": "CP(C)C(=O)C(=O)C1C[CH]C1 + hydrogen atom, [H]", "bond_dissociation_enthalpy_kj_per_mol": 419}
{"bond": "C-H", "radicals_formed": "[CH2]P(C)C(=O)C(=O)C1CCC1 + hydrogen atom, [H]", "bond_dissociation_enthalpy_kj_per_mol": 406}
{"bond": "C-H", "radicals_formed": "CP(C)C(=O)C(=O)[C]1CCC1 + hydrogen atom, [H]", "bond_dissociation_enthalpy_kj_per_mol": 372}
{"bond": "C-C", "radicals_formed": "CP(C)C(=O)[C]=O + [CH]1CCC1", "bond_dissociation_enthalpy_kj_per_mol": 351}
{"bond": "C-P", "radicals_formed": "methyl radical, [CH3] + C[P]C(=O)C(=O)C1CCC1", "bond_dissociation_enthalpy_kj_per_mol": 307}
{"bond": "C-C", "radicals_formed": "CP(C)[C]=O + O=[C]C1CCC1", "bond_dissociation_enthalpy_kj_per_mol": 281}
{"bond": "C-P", "radicals_formed": "C[P]C + O=[C]C(=O)C1CCC1", "bond_dissociation_enthalpy_kj_per_mol": 269}

CP(C)C(=O)C(=O)F:

{"bond": "C-F", "radicals_formed": "CP(C)C(=O)[C]=O + fluorine atom, [F]", "bond_dissociation_enthalpy_kj_per_mol": 479}
{"bond": "C-H", "radicals_formed": "[CH2]P(C)C(=O)C(=O)F + hydrogen atom, [H]", "bond_dissociation_enthalpy_kj_per_mol": 409}
{"bond": "C-P", "radicals_formed": "methyl radical, [CH3] + C[P]C(=O)C(=O)F", "bond_dissociation_enthalpy_kj_per_mol": 312}
{"bond": "C-C", "radicals_formed": "CP(C)[C]=O + O=[C]F", "bond_dissociation_enthalpy_kj_per_mol": 310}
{"bond": "C-P", "radicals_formed": "C[P]C + O=[C]C(=O)F", "bond_dissociation_enthalpy_kj_per_mol": 280}